## Deprotonation enthalpies, calculated (isolated molecules, 298.15 K, machine-learned potential, ±2 kJ/mol)

### CS(=O)(=O)CNC(=O)CC(=O)O

ion formed: atom; deprotonation enthalpy (kJ/mol)
CS(=O)(=O)CNC(=O)CC(=O)[O-]: O; 1343.3
CS(=O)(=O)C[N-]C(=O)CC(=O)O: N; 1352.7
CS(=O)(=O)CNC(=O)[CH-]C(=O)O: C; 1366.5
CS(=O)(=O)[CH-]NC(=O)CC(=O)O: C; 1453.4
[CH2-]S(=O)(=O)CNC(=O)CC(=O)O: C; 1461.0

### CON(SC)C(=O)O

CON(SC)C(=O)[O-]: O; 1398.8